**Conformers (calculated, gas phase, atoms numbered as in the SMILES, hydrogens last, machine-learned potential, ±0.004 eV)**

COC(=O)[C@H]1C[C@]1(SC)S(=O)(=O)NC(=O)O:

conformer: shape | relative energy (eV)
1: C1-O2-C3-O4 1°; O2-C3-C5-C6 170°; C6-C7-S8-C9 138°; C6-C7-S10-O11 -163°; C7-S10-N13-C14 -81°; hydrogen bond O16-H···O12 1.78 Å | 0.000
2: C1-O2-C3-O4 0°; O2-C3-C5-C6 -168°; C6-C7-S8-C9 -62°; C6-C7-S10-O11 99°; C7-S10-N13-C14 72° | 0.010
3: C1-O2-C3-O4 3°; O2-C3-C5-C6 16°; C6-C7-S8-C9 144°; C6-C7-S10-O11 -30°; C7-S10-N13-C14 -70° | 0.026
4: C1-O2-C3-O4 4°; O2-C3-C5-C6 12°; C6-C7-S8-C9 -63°; C6-C7-S10-O11 -42°; C7-S10-N13-C14 57° | 0.056
5: C1-O2-C3-O4 -1°; O2-C3-C5-C6 -162°; C6-C7-S8-C9 -74°; C6-C7-S10-O11 -48°; C7-S10-N13-C14 -87° | 0.113

COC(=O)[C@H]1C[C@@]1(SC)S(=O)(=O)NC(=O)O:

1: C1-O2-C3-O4 -3°; O2-C3-C5-C6 166°; C6-C7-S8-C9 71°; C6-C7-S10-O11 -111°; C7-S10-N13-C14 -76°; hydrogen bond N13-H···O4 1.96 Å; hydrogen bond O16-H···O11 1.77 Å | 0.000
2: C1-O2-C3-O4 -2°; O2-C3-C5-C6 165°; C6-C7-S8-C9 -146°; C6-C7-S10-O11 117°; C7-S10-N13-C14 -77°; hydrogen bond N13-H···O4 1.97 Å; hydrogen bond O16-H···O12 1.78 Å | 0.011
3: C1-O2-C3-O4 6°; O2-C3-C5-C6 43°; C6-C7-S8-C9 83°; C6-C7-S10-O11 -98°; C7-S10-N13-C14 84°; hydrogen bond N13-H···O4 2.15 Å | 0.023
4: C1-O2-C3-O4 -4°; O2-C3-C5-C6 -144°; C6-C7-S8-C9 -136°; C6-C7-S10-O11 167°; C7-S10-N13-C14 79°; hydrogen bond O16-H···O12 1.79 Å | 0.050
5: C1-O2-C3-O4 -4°; O2-C3-C5-C6 -143°; C6-C7-S8-C9 -136°; C6-C7-S10-O11 166°; C7-S10-N13-C14 -88°; hydrogen bond O16-H···O11 1.78 Å | 0.070

COC(=O)[C@H]1C[C@H]1/C=N/CC(=O)N1CC[C@@H]1P(C)C:

1: C1-O2-C3-O4 0°; O2-C3-C5-C6 157°; C6-C7-C8-N9 -151°; C8-N9-C10-C11 -111°; N9-C10-C11-O12 96° | 0.000
2: C1-O2-C3-O4 -1°; O2-C3-C5-C6 160°; C6-C7-C8-N9 -152°; C8-N9-C10-C11 118°; N9-C10-C11-O12 -143° | 0.005
3: C1-O2-C3-O4 -3°; O2-C3-C5-C6 168°; C6-C7-C8-N9 -156°; C8-N9-C10-C11 106°; N9-C10-C11-O12 -93° | 0.016
4: C1-O2-C3-O4 5°; O2-C3-C5-C6 -8°; C6-C7-C8-N9 -174°; C8-N9-C10-C11 82°; N9-C10-C11-O12 -96° | 0.031
5: C1-O2-C3-O4 0°; O2-C3-C5-C6 158°; C6-C7-C8-N9 -148°; C8-N9-C10-C11 -133°; N9-C10-C11-O12 -153° | 0.055

COC(=O)[C@H]1C[C@@H]1C[C@H](O)SCB(O)O:

1: C1-O2-C3-O4 1°; O2-C3-C5-C6 -31°; C6-C7-C8-C9 -152°; C7-C8-C9-O10 -60°; C8-C9-O10-H26 -66° | 0.000
2: C1-O2-C3-O4 2°; O2-C3-C5-C6 -13°; C6-C7-C8-C9 -159°; C7-C8-C9-O10 -82°; C8-C9-O10-H26 180°; hydrogen bond O15-H···O4 1.98 Å | 0.008
3: C1-O2-C3-O4 1°; O2-C3-C5-C6 -23°; C6-C7-C8-C9 -136°; C7-C8-C9-O10 -145°; C8-C9-O10-H26 76°; hydrogen bond O14-H···O4 2.07 Å; hydrogen bond O15-H···O4 2.21 Å | 0.018
4: C1-O2-C3-O4 0°; O2-C3-C5-C6 -35°; C6-C7-C8-C9 75°; C7-C8-C9-O10 -169°; C8-C9-O10-H26 -143° | 0.054
5: C1-O2-C3-O4 1°; O2-C3-C5-C6 -32°; C6-C7-C8-C9 82°; C7-C8-C9-O10 -176°; C8-C9-O10-H26 -172° | 0.125

COC(=O)[C@H]1C[C@H]1N(O)/C=C/c1cncnc1:

1: C1-O2-C3-O4 -3°; O2-C3-C5-C6 156°; C6-C7-N8-O9 -4°; C7-N8-O9-H25 72°; C7-N8-C10-C11 12°; hydrogen bond O9-H···O4 1.86 Å | 0.000
2: C1-O2-C3-O4 1°; O2-C3-C5-C6 53°; C6-C7-N8-O9 153°; C7-N8-O9-H25 -80°; C7-N8-C10-C11 -139°; hydrogen bond O9-H···O4 1.93 Å | 0.065
3: C1-O2-C3-O4 0°; O2-C3-C5-C6 98°; C6-C7-N8-O9 142°; C7-N8-O9-H25 -88°; C7-N8-C10-C11 20°; hydrogen bond O9-H···O4 1.91 Å | 0.069
4: C1-O2-C3-O4 1°; O2-C3-C5-C6 59°; C6-C7-N8-O9 150°; C7-N8-O9-H25 -81°; C7-N8-C10-C11 18°; hydrogen bond O9-H···O4 1.90 Å | 0.083

COC(=O)[C@H]1C[C@@H]1N(O)/C=C/c1cncnc1:

1: C1-O2-C3-O4 0°; O2-C3-C5-C6 150°; C6-C7-N8-O9 -155°; C7-N8-O9-H25 110°; C7-N8-C10-C11 140° | 0.000
2: C1-O2-C3-O4 1°; O2-C3-C5-C6 152°; C6-C7-N8-O9 82°; C7-N8-O9-H25 -103°; C7-N8-C10-C11 20° | 0.010
3: C1-O2-C3-O4 0°; O2-C3-C5-C6 150°; C6-C7-N8-O9 -150°; C7-N8-O9-H25 104°; C7-N8-C10-C11 -19° | 0.013
4: C1-O2-C3-O4 1°; O2-C3-C5-C6 157°; C6-C7-N8-O9 82°; C7-N8-O9-H25 -104°; C7-N8-C10-C11 22° | 0.018
5: C1-O2-C3-O4 0°; O2-C3-C5-C6 -33°; C6-C7-N8-O9 85°; C7-N8-O9-H25 -112°; C7-N8-C10-C11 -138° | 0.052